## Geometry, calculated (gas phase, Å, at the energy minimum)

### O=C[C@H]1NC[C@H]2CCCC[C@@H]2[C@H]2CCCS[C@@H]21, C14H23NOS

40
O=C[C@H]1NC[C@H]2CCCC[C@@H]2[C@H]2CCCS[C@@H]21
H 1.6270 0.9096 1.0987
C -1.5999 1.3109 -2.8219
O -2.9204 -0.1037 3.2985
C 0.0841 -0.0112 2.2076
S -3.2061 -0.1162 -1.1132
H -3.8717 -0.5216 1.5753
C -0.5826 0.2992 -2.2875
H 2.5764 -0.7485 2.6989
H 2.3624 0.5394 -1.2454
H 1.8810 -2.0552 1.7558
H 2.7469 -2.4327 -0.6716
H 0.3707 0.5124 -2.7650
H 3.9666 -0.0528 0.7869
C -1.7256 -0.1057 -0.0471
C -3.0275 -0.0406 2.0965
H 0.4129 -1.5455 -0.2018
H -0.4293 -0.9786 2.2979
H -0.2357 1.3918 -0.4841
C 0.7610 -0.5032 -0.2441
C -2.8456 1.4406 -1.9447
H -2.7144 2.2102 -1.1827
C 2.2899 -1.0409 1.6862
C 1.2010 -0.0986 1.1737
H -3.7273 1.7046 -2.5250
H 3.9613 -1.3435 -1.3161
C 3.5080 -1.0459 0.7755
C -0.4233 0.3508 -0.7668
H -1.1283 2.2934 -2.8996
H 1.7187 -0.8128 -2.1636
N -0.8395 1.0943 1.9458
H -1.6050 -1.1572 0.2257
H -2.5460 1.6272 0.9040
H 0.5469 0.1756 3.1774
H -0.8705 -0.7113 -2.5855
H -1.1414 1.4716 2.8347
H 4.2581 -1.7475 1.1433
H -1.8925 1.0158 -3.8300
C 1.9900 -0.4877 -1.1605
C -2.0318 0.7112 1.2204
C 3.1014 -1.3974 -0.6465

Rotational constants (GHz): 0.578, 0.355, 0.241

### O=C[C@H]1NC[C@H]2CCCC[C@@H]2[C@@H]2CCCS[C@@H]21, C14H23NOS

40
O=C[C@H]1NC[C@H]2CCCC[C@@H]2[C@@H]2CCCS[C@@H]21
H -1.3458 1.6791 1.2599
C 0.4342 0.5682 0.8637
H 2.4999 0.6849 -1.0209
C 0.2852 -0.6358 3.6578
H -1.6729 -1.7711 -1.8186
H 2.1373 0.2448 3.0419
C 1.6523 1.3552 -1.2005
H 2.1436 -1.5169 3.0689
C 1.2196 -0.6641 1.3192
N -2.1394 -0.4535 -0.2947
H -0.2530 -1.1721 -3.4905
C -0.9421 0.7021 1.5408
O -4.3723 -0.2099 1.1397
H -0.9026 0.4096 -3.0833
H 0.9927 1.4386 1.2256
H 1.0950 0.6429 -4.5405
C 0.0748 -0.5764 -1.4472
C -1.1789 -1.3217 -0.9559
H -0.8897 -2.1515 -0.2965
C -0.0427 -0.2532 -2.9380
H 2.0489 -0.3023 -3.4097
C 1.5581 1.6603 -2.6906
H -3.0931 -0.7326 -0.4846
H 0.9337 -1.2470 -1.3262
H -3.3337 0.2978 2.7872
C -3.3389 -0.0549 1.7469
C 0.3660 0.7154 -0.6690
C 1.5438 -0.6418 2.8083
C -1.9820 -0.3561 1.1367
H 2.1493 -0.7155 0.7495
H 1.8532 2.2743 -0.6453
C 1.2174 0.4058 -3.4826
H 2.4925 2.0963 -3.0473
S -0.7478 0.8171 3.3498
H 0.6668 -1.5788 1.0892
H 0.7758 2.4083 -2.8498
H -1.6771 -1.3215 1.5828
H -0.2951 -1.5452 3.4926
H -0.4542 1.4066 -0.8889
H 0.5215 -0.5857 4.7199

Rotational constants (GHz): 0.620, 0.332, 0.252

### C=C/C=C\OCCOC, C7H12O2

21
C=C/C=C\OCCOC
H -3.6653 1.5722 0.9898
H 2.8202 0.1491 -0.6315
C -1.2130 0.8690 1.5708
H 0.4040 0.1932 2.7844
C -0.1432 -0.1390 1.9042
H -2.5537 2.1424 -0.2761
H 4.2316 -0.1354 -2.5936
C -3.0266 1.2575 0.1588
H -1.7831 1.1066 2.4785
H 3.0420 -1.3673 -3.2890
H 0.9530 -1.9483 -1.9771
C 3.3096 -0.6877 -2.4906
H -3.6358 0.7698 -0.5959
H -0.7443 1.7906 1.2070
O 0.8208 -0.2672 0.8728
O -2.0604 0.3255 0.5872
H -0.4481 -1.6329 -0.0378
C 2.5259 -0.5382 -1.4144
C 1.2790 -1.2503 -1.2183
H -0.5999 -1.1081 2.1186
C 0.4873 -1.1015 -0.1479

Rotational constants (GHz): 3.273, 0.686, 0.620

### CC(=O)N[C@H]1C(=O)N[C@H]1c1ccc(Cl)cc1, C11H11ClN2O2

27
CC(=O)N[C@H]1C(=O)N[C@H]1c1ccc(Cl)cc1
C -1.2099 1.3004 -0.5565
C 2.7555 0.3012 1.0304
H -1.5871 1.8127 0.3182
N 2.4970 1.3526 0.1982
H -0.6906 -3.1169 1.4140
C 0.6234 0.3397 -1.7755
C -0.6907 -0.9907 1.8605
H 0.7477 2.3772 0.8980
H -1.9737 -2.5502 2.5077
H -3.1504 1.0975 -1.4652
H 0.1117 -0.6035 -3.6450
H 1.2253 0.7260 2.5591
H -2.0626 -2.1887 0.7861
N 0.6065 -0.9175 1.4521
C 0.1546 1.0293 -0.6608
C -0.2500 -0.0726 -2.7770
H 1.0478 -1.7030 1.0093
C -1.3832 -2.3064 1.6294
H 3.0927 1.8532 -0.4404
H 1.6781 0.1199 -1.8697
C 1.0602 1.4279 0.4663
Cl -2.6972 -0.3050 -3.8906
C -2.0936 0.8912 -1.5456
O -1.2479 -0.0266 2.3564
C 1.3095 0.3177 1.5540
O 3.7293 -0.3717 1.2370
C -1.6026 0.2062 -2.6505

Rotational constants (GHz): 0.749, 0.306, 0.254

### CC(=O)N[C@H]1C(=O)N[C@@H]1c1ccc(Cl)cc1, C11H11ClN2O2

27
CC(=O)N[C@H]1C(=O)N[C@@H]1c1ccc(Cl)cc1
H 2.4520 2.7519 2.7853
H -2.1659 -3.5840 -1.8941
C 0.5826 -1.8955 0.2320
C -0.5523 1.3466 -0.1850
H -1.5750 -1.2102 -2.2858
H 1.3550 3.9776 2.1132
N 0.1548 2.2976 0.6225
C 0.2516 -3.2237 0.4579
N -0.2072 0.9076 -2.1893
H 1.3318 -1.4149 0.8452
C -1.0607 -1.7716 -1.5179
H 0.0199 3.2743 0.4250
C -0.7368 -3.8181 -0.3176
C 0.2938 0.2833 -0.9568
C 0.8103 1.9034 1.7463
C -0.0679 -1.1592 -0.7590
C -0.8746 1.9229 -1.5732
C 1.4131 2.9994 2.5847
Cl -1.1436 -5.4799 -0.0497
O 0.9021 0.7232 2.0399
H -1.3967 0.8959 0.3367
H 1.3594 0.4464 -0.7997
C -1.3997 -3.1042 -1.3037
H 0.8875 3.0298 3.5371
H 0.0450 0.7812 -3.1557
O -1.4283 2.9165 -1.9638
H 0.7500 -3.7964 1.2257

Rotational constants (GHz): 0.845, 0.243, 0.196

### O=C(O)C/C=C/C=C/C(F)(F)F, C7H7F3O2

19
O=C(O)C/C=C/C=C/C(F)(F)F
F 3.7351 -0.8011 2.7067
C 1.0247 0.3057 1.0079
O -3.2609 -1.3582 -0.6740
C -0.9952 0.2913 -0.3735
O -3.3300 -1.0092 -2.8869
H 0.9447 0.0844 -1.1545
F 3.9455 1.3222 2.4457
C 2.3528 0.2327 1.1299
C -1.7227 0.2145 -1.6734
H -1.0512 -0.0170 -2.4992
C 0.3363 0.2171 -0.2662
H -1.5989 0.4082 0.5183
H -2.1912 1.1732 -1.9146
H -4.0453 -1.6505 -2.7905
H 0.4162 0.4362 1.8941
H 3.0055 0.1017 0.2778
C -2.8350 -0.8027 -1.6503
C 3.0515 0.3219 2.4405
F 2.2180 0.5295 3.4623

Rotational constants (GHz): 3.112, 0.243, 0.238